## Bond strengths, calculated (isolated molecules, 298.15 K, some bonds left out, from a machine-learned potential, ±0.02 eV)

### C#Cc1cccc(C(=O)OC[N+](=O)[O-])c1

bond: radicals formed | bond dissociation enthalpy (eV)
- C-C: [C]#C + O=C(OC[N+](=O)[O-])c1c[c]ccc1 | 6.057
- C-C: C#Cc1c[c]ccc1 + O=[C]OC[N+](=O)[O-] | 4.807
- C-O: C#Cc1cccc([C]=O)c1 + [O]C[N+](=O)[O-] | 4.306
- C-O: C#Cc1cccc(C([O])=O)c1 + [CH2][N+](=O)[O-] | 3.795
- C-H: [C]#Cc1cccc(C(=O)OC[N+](=O)[O-])c1 + hydrogen atom, [H] | 5.717
- C-H: C#Cc1[c]ccc(C(=O)OC[N+](=O)[O-])c1 + hydrogen atom, [H] | 4.955
- C-H: C#Cc1c[c]cc(C(=O)OC[N+](=O)[O-])c1 + hydrogen atom, [H] | 4.923
- C-H: C#Cc1cc[c]c(C(=O)OC[N+](=O)[O-])c1 + hydrogen atom, [H] | 4.955
- C-H: C#Cc1cccc(C(=O)O[CH][N+](=O)[O-])c1 + hydrogen atom, [H] | 4.336
- C-H: C#Cc1[c]c(C(=O)OC[N+](=O)[O-])ccc1 + hydrogen atom, [H] | 4.992
- C-N: C#Cc1cccc(C(=O)O[CH2])c1 + O=[N+][O-] | 2.526

### CSc1ncc(C#N)cn1

- C-S: methyl radical, [CH3] + N#Cc1cnc([S])nc1 | 3.386
- C-S: C[S] + N#Cc1cn[c]nc1 | 3.836
- C-C: CSc1nc[c]cn1 + [C]#N | 5.816
- C-H: [CH2]Sc1ncc(C#N)cn1 + hydrogen atom, [H] | 4.137
- C-H: CSc1n[c]c(C#N)cn1 + hydrogen atom, [H] | 4.676

### CC(=O)Oc1ccc(Cl)s1

- C-C: methyl radical, [CH3] + O=[C]Oc1ccc(Cl)s1 | 4.070
- C-O: acetyl radical, C[C]=O + [O]c1ccc(Cl)s1 | 2.513
- C-O: CC([O])=O + Clc1cc[c]s1 | 4.308
- C-Cl: CC(=O)Oc1cc[c]s1 + chlorine atom, [Cl] | 4.221
- C-H: [CH2]C(=O)Oc1ccc(Cl)s1 + hydrogen atom, [H] | 4.256
- C-H: CC(=O)Oc1[c]cc(Cl)s1 + hydrogen atom, [H] | 5.034
- C-H: CC(=O)Oc1c[c]c(Cl)s1 + hydrogen atom, [H] | 5.065

### CC(C)(C)COC(=S)CC#N

- C-C: methyl radical, [CH3] + C[C](C)COC(=S)CC#N | 3.819
- C-C: tert-butyl radical, C[C](C)C + [CH2]OC(=S)CC#N | 3.869
- C-O: [CH2]C(C)(C)C + N#CCC([O])=S | 2.930
- C-O: CC(C)(C)C[O] + N#CC[C]=S | 4.223
- C-C: CC(C)(C)CO[C]=S + [CH2]C#N | 3.456
- C-C: [CH2]C(=S)OCC(C)(C)C + [C]#N | 4.654
- C-H: [CH2]C(C)(C)COC(=S)CC#N + hydrogen atom, [H] | 4.460
- C-H: CC(C)(C)[CH]OC(=S)CC#N + hydrogen atom, [H] | 4.287
- C-H: CC(C)(C)COC(=S)[CH]C#N + hydrogen atom, [H] | 3.692

### C=CCC=CCC=C

- C-C: vinyl radical, [CH]=C + [CH2]C=CCC=C | 3.717
- C-C: allyl radical, [CH2]C=C + [CH]=CCC=C | 3.746
- C-H: [CH]=CCC=CCC=C + hydrogen atom, [H] | 4.822
- C-H: C=[C]CC=CCC=C + hydrogen atom, [H] | 4.677
- C-H: C=C[CH]C=CCC=C + hydrogen atom, [H] | 3.349
- C-H: C=CC[C]=CCC=C + hydrogen atom, [H] | 4.718

### CC(=O)Nc1ncno1

- C-C: methyl radical, [CH3] + O=[C]Nc1ncno1 | 3.957
- C-N: acetyl radical, C[C]=O + [NH]c1ncno1 | 3.734
- C-N: CC([NH])=O + [c]1ncno1 | 5.181
- C-H: [CH2]C(=O)Nc1ncno1 + hydrogen atom, [H] | 4.249
- C-H: CC(=O)Nc1n[c]no1 + hydrogen atom, [H] | 5.142